## Electron affinities of radicals, computed (isolated molecules, 298.15 K, ±0.02 eV)

radical	anion	electron affinity (eV)
[CH2]C(=O)N1CCC(CC)CC1	[CH2-]C(=O)N1CCC(CC)CC1	1.628